Conformers, computed (isolated molecules, atoms numbered as in the SMILES, hydrogens last, from a machine-learned potential, ±0.4 kJ/mol):

**CN(C)CC(=O)c1cccc(N(C)C)c1**

conformer,shape,energy above the lowest (kJ/mol)
1,C1-N2-C4-C5 175°; N2-C4-C5-O6 117°; C4-C5-C7-C8 1°; C10-C11-N12-C13 162°,0.00
2,C1-N2-C4-C5 62°; N2-C4-C5-O6 -119°; C4-C5-C7-C8 174°; C10-C11-N12-C13 19°,0.70
3,C1-N2-C4-C5 -60°; N2-C4-C5-O6 122°; C4-C5-C7-C8 179°; C10-C11-N12-C13 -164°,0.79
4,C1-N2-C4-C5 -71°; N2-C4-C5-O6 2°; C4-C5-C7-C8 1°; C10-C11-N12-C13 165°,3.49

**C#C[C@H](C=C)OC/C=C/C1CCC1**

conformer,shape,energy above the lowest (kJ/mol)
1,C2-C3-C4-C5 5°; C2-C3-O6-C7 -62°; C3-O6-C7-C8 -64°; O6-C7-C8-C9 118°; C8-C9-C10-C11 -127°,0.00
2,C2-C3-C4-C5 7°; C2-C3-O6-C7 -63°; C3-O6-C7-C8 -64°; O6-C7-C8-C9 120°; C8-C9-C10-C11 12°,1.31
3,C2-C3-C4-C5 -126°; C2-C3-O6-C7 -64°; C3-O6-C7-C8 -67°; O6-C7-C8-C9 120°; C8-C9-C10-C11 115°,2.16
4,C2-C3-C4-C5 2°; C2-C3-O6-C7 64°; C3-O6-C7-C8 -172°; O6-C7-C8-C9 -120°; C8-C9-C10-C11 129°,4.07
5,C2-C3-C4-C5 -113°; C2-C3-O6-C7 -156°; C3-O6-C7-C8 70°; O6-C7-C8-C9 -123°; C8-C9-C10-C11 -129°,7.68

**O=[N+]([O-])c1ccc(C/C(=N/O)C(F)(F)F)cc1**

conformer,shape,energy above the lowest (kJ/mol)
1,O1-N2-C4-C5 0°; C6-C7-C8-C9 -123°; C7-C8-C9-N10 -107°; C9-N10-O11-H22 179°; C8-C9-C12-F13 121°,0.00
2,O1-N2-C4-C5 0°; C6-C7-C8-C9 -90°; C7-C8-C9-N10 0°; C9-N10-O11-H22 180°; C8-C9-C12-F13 -119°,4.44
3,O1-N2-C4-C5 1°; C6-C7-C8-C9 98°; C7-C8-C9-N10 -1°; C9-N10-O11-H22 179°; C8-C9-C12-F13 121°,4.64

**CC(C)(C)/C=C/C=C/c1ccc(F)cc1**

conformer,shape,energy above the lowest (kJ/mol)
1,C1-C2-C5-C6 -121°; C5-C6-C7-C8 -180°; C7-C8-C9-C10 -175°,0.00
2,C1-C2-C5-C6 -121°; C5-C6-C7-C8 -34°; C7-C8-C9-C10 163°,13.35